# Calculated geometry and vibrations (isolated molecules, Å, at the energy minimum)

## NC(=O)[C@H]1CCC[C@H](S)C1, C7H13NOS

23
NC(=O)[C@H]1CCC[C@H](S)C1
H -1.193 -1.554 2.466
C -0.991 0.676 -0.173
H 1.909 1.857 -3.191
H 0.341 -0.599 -1.274
H 1.388 0.212 -3.031
H 0.625 -2.081 0.854
N 1.454 1.138 -2.658
C -0.736 -0.758 1.877
S -2.015 -1.928 -0.226
C 0.413 0.282 -0.631
C 1.030 1.432 -1.401
H -0.668 0.124 2.521
H 2.288 -0.353 0.238
H -2.589 -0.023 1.083
H 1.290 -1.346 2.300
C 1.294 -0.053 0.576
H -1.623 0.891 -1.037
C -1.640 -0.393 0.701
H 1.416 0.856 1.169
O 1.141 2.547 -0.924
H -0.909 1.599 0.406
C 0.667 -1.151 1.427
H -2.893 -1.376 -1.072

Frequencies (harmonic, cm-1): 21, 88, 132, 151, 172, 188, 226, 276, 304, 357, 382, 474, 495, 574, 591, 642, 691, 760, 801, 842, 872, 902, 921, 936, 955, 1026, 1061, 1077, 1091, 1114, 1126, 1168, 1208, 1238, 1268, 1300, 1306, 1334, 1344, 1373, 1381, 1389, 1397, 1436, 1484, 1489, 1496, 1508, 1626, 1761, 2702, 3029, 3032, 3034, 3036, 3044, 3079, 3081, 3083, 3085, 3092, 3609, 3753
Zero-point energy: 5.357 eV
Entropy at 298.15 K (vibrations below 60 cm^-1 counted as 60): 426.8 J/(mol K)
Rotational constants (GHz): 1.885, 0.728, 0.640

## CO[C@](O)(F)CC(F)F, C4H7F3O2

16
CO[C@](O)(F)CC(F)F
H -1.728 -0.762 -1.868
C -1.935 0.159 -1.329
H -2.068 0.978 -2.026
H 0.755 -1.567 -0.620
H 1.517 1.497 -0.301
C -0.422 -0.445 0.380
H 1.106 -0.638 1.860
F 2.820 1.138 1.161
H -2.831 0.038 -0.724
F 2.354 -0.304 -0.417
O -0.118 -1.648 -0.224
C 0.708 0.138 1.210
F -1.457 -0.747 1.224
H 0.305 0.944 1.817
C 1.820 0.693 0.364
O -0.825 0.525 -0.507

Frequencies (harmonic, cm-1): 63, 86, 116, 155, 193, 282, 310, 341, 377, 404, 495, 557, 563, 574, 703, 829, 891, 987, 1048, 1083, 1124, 1153, 1177, 1190, 1227, 1260, 1301, 1316, 1405, 1417, 1450, 1476, 1481, 1503, 1525, 3061, 3093, 3141, 3142, 3159, 3172, 3816
Zero-point energy: 3.264 eV
Entropy at 298.15 K (vibrations below 60 cm^-1 counted as 60): 400.4 J/(mol K)
Rotational constants (GHz): 2.822, 0.985, 0.946